## Bonds broken and formed, computed (isolated molecules, 298.15 K, bond dissociation enthalpies in kcal/mol, from a machine-learned potential, ±0.6 kcal/mol)

C=C(Cc1ccccc1)C1CC1 + Br (hydrogen bromide) → BrCc1ccccc1 + C=CC1CC1 (vinylcyclopropane)
Broken: C-C in C=C(Cc1ccccc1)C1CC1 85.8, Br-H in Br (hydrogen bromide) 87.2
Formed: C-Br in BrCc1ccccc1 58.5, C-H in C=CC1CC1 (vinylcyclopropane) 106.4
ΔH = 173.0 - 164.9 = 8.1 kcal/mol